Computed positions (bohr), relaxed molecules. Atoms in the order of the SMILES, hydrogens last

C#CCC#C[C@@H]1CO1

atom,x (bohr),y (bohr),z (bohr)
C1,-3.607,5.635,2.118
C2,-2.889,4.414,0.336
C3,-2.028,2.948,-1.847
C4,-0.852,0.547,-1.131
C5,0.126,-1.431,-0.569
C6,1.255,-3.811,0.135
C7,3.918,-3.957,0.890
O8,3.131,-4.811,-1.540
H9,-4.241,6.705,3.690
H10,-3.630,2.581,-3.092
H11,-0.676,4.068,-2.929
H12,-0.035,-5.217,0.870
H13,5.025,-2.240,0.885
H14,4.500,-5.429,2.183

Bonds of each atom but hydrogen, with their lengths:
C1: C2 2.276, H9 2.005
C2: C1 2.276, C3 2.767
C3: C2 2.767, C4 2.768, H10 2.062, H11 2.062
C4: C3 2.768, C5 2.277
C5: C4 2.277, C6 2.727
C6: C5 2.727, C7 2.772, O8 2.706, H12 2.045
C7: C6 2.772, O8 2.693, H13 2.043, H14 2.044
O8: C6 2.706, C7 2.693

COCC(=S)c1ccc(C#N)cc1

atom,x (bohr),y (bohr),z (bohr)
C1,-0.303,5.171,-2.471
O2,1.276,4.576,-0.395
C3,3.351,3.081,-1.120
C4,2.629,0.431,-1.969
S5,3.897,-0.733,-4.518
C6,0.850,-1.000,-0.361
C7,0.410,-0.269,2.145
C8,-1.201,-1.659,3.676
C9,-2.430,-3.776,2.700
C10,-4.115,-5.204,4.271
N11,-5.474,-6.364,5.536
C12,-2.032,-4.509,0.193
C13,-0.400,-3.130,-1.311
H14,0.762,6.157,-3.942
H15,-1.153,3.474,-3.288
H16,-1.787,6.394,-1.760
H17,4.422,3.970,-2.645
H18,4.574,2.935,0.535
H19,1.316,1.388,2.908
H20,-1.521,-1.106,5.614
H21,-3.004,-6.143,-0.549
H22,-0.066,-3.685,-3.247

Bonds of each atom but hydrogen, with their lengths:
C1: O2 2.675, H14 2.066, H15 2.066, H16 2.050
O2: C1 2.675, C3 2.658
C3: O2 2.658, C4 2.875, H17 2.065, H18 2.063
C4: C3 2.875, S5 3.076, C6 2.793
S5: C4 3.076
C6: C4 2.793, C7 2.647, C13 2.646
C7: C6 2.647, C8 2.621, H19 2.037
C8: C7 2.621, C9 2.635, H20 2.041
C9: C8 2.635, C10 2.710, C12 2.642
C10: C9 2.710, N11 2.189
N11: C10 2.189
C12: C9 2.642, C13 2.613, H21 2.041
C13: C6 2.646, C12 2.613, H22 2.041